## Calculated geometry (isolated molecules, Å, at the energy minimum)

29
C14H13FO
C 2.8761 3.5736 1.5905
C 1.4519 1.9632 -0.2045
H -2.0936 -2.3334 -2.7952
C 3.4788 2.4552 1.0252
C -3.0301 -4.0323 0.0034
H -3.4622 -4.2732 -2.0818
O -0.7630 -0.8016 -1.2930
C -2.3395 -3.2566 0.9083
H -0.7350 0.4321 0.3674
C -0.0459 -0.0110 -0.3574
H 1.3361 0.6062 -1.8612
H -1.0529 -1.6081 1.3140
C 1.5617 3.8870 1.2619
C 0.8564 3.0852 0.3712
F -2.4099 -3.5615 2.2156
H -3.6179 -4.8704 0.3435
H 3.4277 4.1983 2.2781
H 1.0875 4.7564 1.6948
H 4.5015 2.2078 1.2731
H -0.0658 1.6558 -1.6873
C 2.7690 1.6559 0.1356
H 0.6733 -0.6310 0.1859
C 0.6724 1.0749 -1.1345
H -0.1644 3.3365 0.1123
C -2.9337 -3.6863 -1.3445
C -1.5644 -2.1646 0.5457
H 3.2440 0.7893 -0.3072
C -2.1729 -2.6055 -1.7535
C -1.4855 -1.8421 -0.8063

Structure: Fc1cccc(OCCc2ccccc2)c1

20
C5H7F3N2O3
C -0.8897 -0.5870 0.4975
O -1.5966 -1.9534 -2.7285
N -1.7629 -1.2259 -1.7645
H 1.7896 0.5162 -1.1073
H -0.4430 -2.4020 -0.6536
O -1.4729 -0.4746 1.5574
O -2.3217 -0.1415 -1.7773
F 1.4933 0.1308 2.6264
H -0.4521 1.5455 1.6069
H 0.7541 -0.8025 -1.6075
H 0.5659 2.2602 0.3318
C 0.7541 0.2039 -1.2001
F 1.8222 2.2630 2.5754
C 0.3969 1.3791 0.9491
C 1.6178 1.1809 1.8205
C -1.2613 -1.7207 -0.4441
F 2.7263 0.9889 1.0873
H -2.0888 -2.2577 0.0085
H 0.2357 0.8673 -1.8940
N 0.1331 0.2296 0.1159

Structure: CN(CC(F)(F)F)C(=O)C[N+](=O)[O-]